Deprotonation enthalpies (calculated, isolated molecules, 298.15 K, machine-learned potential, ±0.6 kcal/mol)

NCC1CCC=CC1C(F)F

ion formed: atom, deprotonation enthalpy (kcal/mol)
[NH-]CC1CCC=CC1C(F)F: N, 384.0

C#Cc1nc2ccc(OC(C)=O)cc2[nH]1

C#Cc1nc2ccc(OC(C)=O)cc2[n-]1: N, 330.7
C#Cc1nc2ccc(OC([CH2-])=O)cc2[nH]1: C, 358.1
[C-]#Cc1nc2ccc(OC(C)=O)cc2[nH]1: C, 358.1